# Geometry and vibrations (computed, isolated molecules, Å, at the energy minimum)

## C(/C=C/Cc1ccccc1)=N/[C@@H]1CO1, C12H13NO

Harmonic vibrations (cm^-1): 17, 19, 43, 66, 109, 156, 181, 225, 283, 318, 359, 410, 417, 436, 518, 551, 604, 628, 710, 712, 763, 785, 806, 848, 859, 866, 930, 931, 964, 973, 988, 1006, 1008, 1019, 1050, 1072, 1088, 1099, 1119, 1146, 1154, 1173, 1174, 1199, 1208, 1226, 1283, 1293, 1327, 1335, 1341, 1365, 1402, 1442, 1482, 1489, 1527, 1533, 1634, 1653, 1672, 1705, 3039, 3088, 3097, 3114, 3135, 3146, 3170, 3172, 3186, 3196, 3207, 3213, 3218
Zero-point energy: 584 kJ/mol
Entropy at 298.15 K (vibrations below 60 cm^-1 counted as 60): 476.3 J/(mol K)
Rotational constants (GHz): 1.714, 0.263, 0.244

27
C(/C=C/Cc1ccccc1)=N/[C@@H]1CO1
C -0.9690 2.6086 -0.4132
C 0.0046 1.6890 0.1724
C -0.4014 0.7535 1.0411
C 0.5018 -0.2493 1.6886
C 0.1315 -1.6596 1.2913
C -0.4026 -2.5532 2.2155
C -0.7566 -3.8442 1.8329
C -0.5787 -4.2536 0.5176
C -0.0459 -3.3663 -0.4138
C 0.3029 -2.0784 -0.0291
N -0.8006 3.5618 -1.2468
C 0.4676 3.8657 -1.7954
C 0.8199 3.4233 -3.1382
O 1.4746 2.8631 -1.9870
H -1.9922 2.4677 -0.0671
H 1.0452 1.7756 -0.1019
H -1.4584 0.6782 1.2817
H 0.4328 -0.1574 2.7744
H 1.5344 -0.0393 1.4064
H -0.5387 -2.2393 3.2426
H -1.1689 -4.5272 2.5625
H -0.8521 -5.2553 0.2184
H 0.0965 -3.6783 -1.4389
H 0.7099 -1.3871 -0.7564
H 0.8526 4.8172 -1.4469
H 1.4479 4.0390 -3.7683
H 0.1428 2.7459 -3.6423

## C(=C/Cc1ccccc1)/C=N/[C@@H]1CO1, C12H13NO

Harmonic vibrations (cm^-1): 11, 15, 46, 86, 106, 154, 184, 240, 265, 338, 389, 404, 410, 489, 502, 561, 621, 628, 645, 709, 759, 767, 808, 851, 858, 874, 925, 933, 969, 987, 1001, 1003, 1006, 1019, 1024, 1050, 1096, 1097, 1121, 1149, 1158, 1173, 1179, 1199, 1218, 1227, 1268, 1289, 1314, 1336, 1363, 1369, 1407, 1446, 1486, 1492, 1524, 1532, 1634, 1652, 1659, 1699, 3050, 3096, 3111, 3113, 3153, 3166, 3168, 3171, 3186, 3187, 3196, 3208, 3211
Zero-point energy: 585 kJ/mol
Entropy at 298.15 K (vibrations below 60 cm^-1 counted as 60): 473.4 J/(mol K)
Rotational constants (GHz): 1.485, 0.285, 0.255

27
C(=C/Cc1ccccc1)/C=N/[C@@H]1CO1
C 1.9598 0.9282 -0.3850
C 1.7783 0.0924 0.6488
C 0.9725 -1.1730 0.6628
C -0.2114 -1.0575 1.5949
C -1.2843 -0.2295 1.2622
C -2.3779 -0.1121 2.1099
C -2.4097 -0.8167 3.3103
C -1.3426 -1.6367 3.6541
C -0.2505 -1.7553 2.7989
C 1.3926 0.7545 -1.7126
N 1.6428 1.6075 -2.6317
C 1.0377 1.3985 -3.8969
C -0.3560 1.7614 -4.1301
O 0.0465 0.3836 -4.0586
H 2.5634 1.8169 -0.2549
H 2.2379 0.3535 1.5956
H 0.6281 -1.4305 -0.3372
H 1.6091 -1.9923 1.0022
H -1.2594 0.3254 0.3324
H -3.2053 0.5272 1.8358
H -3.2598 -0.7255 3.9712
H -1.3592 -2.1872 4.5842
H 0.5761 -2.4010 3.0670
H 0.7462 -0.0988 -1.9140
H 1.7405 1.4667 -4.7173
H -0.9376 2.1060 -3.2839
H -0.6777 2.0942 -5.1079